Electron affinities of radicals (calculated, isolated molecules, 298.15 K, machine-learned potential, ±0.5 kcal/mol)

{"radical": "CC(=O)O[CH]C(=O)O", "anion": "CC(=O)O[CH-]C(=O)O", "electron_affinity_kcal_per_mol": 43.5}
{"radical": "[CH2]C(=O)OCC(=O)O", "anion": "[CH2-]C(=O)OCC(=O)O", "electron_affinity_kcal_per_mol": 63.6}
{"radical": "CC(=O)OCC([O])=O", "anion": "CC(=O)OCC(=O)[O-]", "electron_affinity_kcal_per_mol": 87.9}